Enthalpies of isomers of C16H18N2OSi (calculated, isolated molecules, 298.15 K, ±0.04 eV):

{"isomer": "C[Si](C)(C)/C(=C/c1cc2cccnc2o1)n1cccc1", "delta_h_relative_to_the_lowest_isomer_listed_ev": 0.832}
{"isomer": "C[Si](C)(C)c1ccccc1Oc1cc(C#N)ccc1N", "delta_h_relative_to_the_lowest_isomer_listed_ev": 0.000}